Heats of reaction, calculated (gas phase, 298.15 K, ±0.5 to 1 kcal/mol)

reaction,type,ΔH (kcal/mol),ΔG (kcal/mol),log10 K
CC(=O)NCC(F)(F)F + methane (C) -> CCNC(C)=O + fluoroform (FC(F)F),exchange of groups with methane,7.3,5.6,-4.1
CC(=O)NCC(F)(F)F + chlorine (ClCl) -> CC(=O)NC(Cl)C(F)(F)F + hydrogen chloride (Cl),chlorination of a saturated carbon,-26.2,-25.3,18.5
CC(=O)NCC1CC1 + hydrogen ([H][H]) -> CCCCNC(C)=O,opening of the three-membered ring with hydrogen,-36.1,-28.0,20.5
CC(=O)NCC1CC1 + chlorine (ClCl) -> CC(=O)NC(Cl)C1CC1 + hydrogen chloride (Cl),chlorination of a saturated carbon,-31.5,-31.0,22.8
CC(=O)NCF + water (O) -> acetic acid (CC(=O)O) + NCF,hydrolysis of the C(=O)-N bond,0.5,-0.2,0.2
CC(=O)NCF + chlorine (ClCl) -> CC(=O)NC(F)Cl + hydrogen chloride (Cl),chlorination of a saturated carbon,-29.2,-28.8,21.1
CC(=O)NCN(C)C + chlorine (ClCl) -> CC(=O)NC(Cl)N(C)C + hydrogen chloride (Cl),chlorination of a saturated carbon,-33.2,-32.7,24.0
CC(=O)NCN(C)C + methane (C) -> ethane (CC) + CN(C)CNC=O,exchange of groups with methane,9.2,8.9,-6.5
CC(=O)NCNC(=O)CBr + methane (C) -> ethane (CC) + O=CNCNC(=O)CBr,exchange of groups with methane,9.3,9.0,-6.6
CC(=O)NCNC(=O)CBr + water (O) -> acetic acid (CC(=O)O) + NCNC(=O)CBr,hydrolysis of the C(=O)-N bond,5.6,4.0,-3.0
CC(=O)NCNC(=O)CC#N + water (O) -> acetic acid (CC(=O)O) + N#CCC(=O)NCN,hydrolysis of the C(=O)-N bond,5.2,3.8,-2.8
CC(=O)NCNC(=O)CC(F)(F)F + chlorine (ClCl) -> CC(=O)NCNC(=O)C(Cl)C(F)(F)F + hydrogen chloride (Cl),chlorination of a saturated carbon,-22.7,-21.9,16.1
CC(=O)NCNC(=O)CCc1ccccc1 + chlorine (ClCl) -> O=C(CCl)NCNC(=O)CCc1ccccc1 + hydrogen chloride (Cl),chlorination of a saturated carbon,-23.7,-23.5,17.3
CC(=O)NCNC(=O)CCc1ccccc1 + nitric acid (O[N+](=O)[O-]) -> CC(=O)NCNC(=O)CCc1ccccc1[N+](=O)[O-] + water (O),nitration of the aromatic ring with nitric acid,-25.6,-24.6,18.0
CC(=O)NCNC(=O)CN + chlorine (ClCl) -> CC(=O)NC(Cl)NC(=O)CN + hydrogen chloride (Cl),chlorination of a saturated carbon,-29.2,-28.3,20.8
CC(=O)NCNC(=O)CNC(C)=O + chlorine (ClCl) -> CC(=O)NCNC(=O)CNC(=O)CCl + hydrogen chloride (Cl),chlorination of a saturated carbon,-27.1,-25.9,19.0
CC(=O)NCNC(=O)CNC(C)=O + methane (C) -> ethane (CC) + CC(=O)NCNC(=O)CNC=O,exchange of groups with methane,10.5,9.5,-6.9
CC(=O)NCNC(=O)CO + methane (C) -> CC(=O)NCNC=O + ethanol (CCO),exchange of groups with methane,9.6,7.4,-5.4
CC(=O)NCNC(=O)CO -> CC(=O)NCNC(=O)C=O + hydrogen ([H][H]),loss of hydrogen from the alcohol,21.9,13.3,-9.8
CC(=O)NCNC(=O)COP(=O)(O)O + chlorine (ClCl) -> CC(=O)NCNC(=O)C(Cl)OP(=O)(O)O + hydrogen chloride (Cl),chlorination of a saturated carbon,-27.0,-25.7,18.8